Electron affinities of radicals (calculated, isolated molecules, 298.15 K, ±0.6 kcal/mol):

radical,anion,electron affinity (kcal/mol)
[NH]c1csc(Cc2ccccc2)n1,[NH-]c1csc(Cc2ccccc2)n1,36.0